**Geometry, calculated (gas phase, Å, at the energy minimum)**

12
C5H2N2O3
C 0.783 0.320 -2.023
C 0.434 0.044 -0.677
C 1.199 -0.523 0.294
N -1.739 0.008 2.094
C -0.712 -0.061 1.070
N -0.819 0.340 -0.143
H 2.203 -0.900 0.338
O 0.458 -0.595 1.434
O -2.796 0.510 1.765
H 1.348 0.752 -4.175
C 1.086 0.549 -3.167
O -1.445 -0.444 3.189

Structure: C#Cc1coc([N+](=O)[O-])n1

10
C5H3NO
H -1.023 -0.383 1.846
C 1.081 -1.668 -0.110
H -1.260 3.430 -1.185
C -0.023 0.135 -0.090
N 0.916 -0.605 -0.815
C -0.357 -0.562 1.024
O 0.347 -1.726 1.024
H 1.726 -2.504 -0.313
C -0.906 2.480 -0.868
C -0.500 1.402 -0.513

Structure: C#Cc1cocn1

13
C6H3NO3
C -0.006 0.383 -3.638
C 1.194 -0.779 0.714
N -0.553 0.339 -0.110
H 1.956 -1.287 1.274
O 1.331 -0.722 -0.634
C -0.547 0.079 2.377
O -1.705 0.754 2.349
C 0.050 -0.136 1.043
H -1.910 0.966 1.427
H -0.111 0.555 -4.680
C 0.109 0.192 -2.454
C 0.242 -0.033 -1.063
O -0.048 -0.312 3.394

Structure: C#Cc1nc(C(=O)O)co1

13
C6H2F3NO
F 0.720 0.573 -3.108
O 1.130 0.465 0.973
C -0.814 -0.642 3.621
C -0.477 -0.405 2.489
C -0.081 -0.125 1.159
F -1.378 0.722 -2.626
F -0.449 -1.209 -2.770
N -0.735 -0.358 0.065
H -1.117 -0.853 4.617
H 2.124 1.064 -0.759
C 0.104 0.113 -0.924
C -0.260 0.045 -2.364
C 1.232 0.611 -0.372

Structure: C#Cc1nc(C(F)(F)F)co1

14
C6H4N2O2
C 0.483 1.040 1.854
O 1.493 1.363 2.451
C 1.649 -0.084 -0.103
H -0.904 1.787 3.139
C -1.420 -1.772 -3.175
H 2.702 0.003 0.081
H -1.955 -2.216 -3.977
H -1.561 0.998 1.726
N -0.583 -0.073 -0.147
N -0.775 1.294 2.276
O 1.251 -0.717 -1.236
C -0.818 -1.263 -2.263
C -0.106 -0.671 -1.192
C 0.543 0.312 0.567

Structure: C#Cc1nc(C(N)=O)co1

13
C6H5NO
C -1.792 1.601 0.210
H -2.298 1.598 -0.754
O 1.550 0.091 0.166
C -0.542 0.802 0.140
C 0.689 -0.906 -0.149
N -0.557 -0.550 -0.181
C 0.741 1.176 0.348
H 1.223 2.099 0.611
H -2.474 1.175 0.944
C 1.235 -2.190 -0.401
C 1.700 -3.280 -0.615
H -1.578 2.630 0.488
H 2.103 -4.244 -0.806

Structure: C#Cc1nc(C)co1